Bond strengths, calculated (gas phase, 298.15 K, ±2 kJ/mol)

O=CC(O)S

bond	radicals formed	bond dissociation enthalpy (kJ/mol)
C-S	O=C[CH]O + sulfanyl radical, [SH]	231.9
C-H	O=C[C](O)S + hydrogen atom, [H]	323.7
C-C	formyl radical, [CH]=O + O[CH]S	324.5
C-O	O=C[CH]S + hydroxyl radical, [OH]	325.3
S-H	O=CC(O)[S] + hydrogen atom, [H]	368.3
C-H	O=[C]C(O)S + hydrogen atom, [H]	388.2
O-H	[O]C(S)C=O + hydrogen atom, [H]	447.4

O=[N+]([O-])c1ccc(C(O)S)cc1

bond	radicals formed	bond dissociation enthalpy (kJ/mol)
C-S	O=[N+]([O-])c1ccc([CH]O)cc1 + sulfanyl radical, [SH]	243.6
C-N	O=[N+][O-] + OC(S)c1cc[c]cc1	309.1
C-O	O=[N+]([O-])c1ccc([CH]S)cc1 + hydroxyl radical, [OH]	329.7
C-H	O=[N+]([O-])c1ccc([C](O)S)cc1 + hydrogen atom, [H]	337.4
S-H	O=[N+]([O-])c1ccc(C(O)[S])cc1 + hydrogen atom, [H]	369.3
C-C	O=[N+]([O-])c1cc[c]cc1 + O[CH]S	405.4
O-H	[O]C(S)c1ccc([N+](=O)[O-])cc1 + hydrogen atom, [H]	434.9
C-H	O=[N+]([O-])c1c[c]c(C(O)S)cc1 + hydrogen atom, [H]	476.9
C-H	O=[N+]([O-])c1[c]cc(C(O)S)cc1 + hydrogen atom, [H]	483.2